Bond lengths and angles, computed (gas phase, atoms numbered as in the SMILES, hydrogens last):

COCC(=O)OCc1cccs1:

{"bond": "C1-O2", "length_angstrom": 1.416}
{"bond": "O2-C3", "length_angstrom": 1.391}
{"bond": "C3-C4", "length_angstrom": 1.517}
{"bond": "C4=O5", "length_angstrom": 1.202}
{"bond": "C4-O6", "length_angstrom": 1.344}
{"bond": "O6-C7", "length_angstrom": 1.445}
{"bond": "C7-C8", "length_angstrom": 1.489}
{"bond": "C8:C9", "length_angstrom": 1.369}
{"bond": "C9:C10", "length_angstrom": 1.420}
{"bond": "C10:C11", "length_angstrom": 1.366}
{"bond": "C11:S12", "length_angstrom": 1.710}
{"bond": "S12:C8", "length_angstrom": 1.721}

{"angle": "C1-O2-C3", "value_degrees": 112.8}
{"angle": "O2-C3-C4", "value_degrees": 113.6}
{"angle": "C3-C4-O5", "value_degrees": 126.1}
{"angle": "C3-C4-O6", "value_degrees": 109.5}
{"angle": "O5-C4-O6", "value_degrees": 124.4}
{"angle": "C4-O6-C7", "value_degrees": 115.1}
{"angle": "O6-C7-C8", "value_degrees": 112.2}
{"angle": "C7-C8-C9", "value_degrees": 126.3}
{"angle": "C7-C8-S12", "value_degrees": 122.7}
{"angle": "C9-C8-S12", "value_degrees": 111.0}
{"angle": "C8-C9-C10", "value_degrees": 113.0}
{"angle": "C9-C10-C11", "value_degrees": 112.0}
{"angle": "C10-C11-S12", "value_degrees": 112.1}
{"angle": "C11-S12-C8", "value_degrees": 91.9}

C1NC[C@H]2COCS[C@H]2N1:

{"bond": "C1-N2", "length_angstrom": 1.451}
{"bond": "N2-C3", "length_angstrom": 1.459}
{"bond": "C3-C4", "length_angstrom": 1.527}
{"bond": "C4-C5", "length_angstrom": 1.524}
{"bond": "C5-O6", "length_angstrom": 1.422}
{"bond": "O6-C7", "length_angstrom": 1.397}
{"bond": "C7-S8", "length_angstrom": 1.816}
{"bond": "S8-C9", "length_angstrom": 1.806}
{"bond": "C9-N10", "length_angstrom": 1.456}
{"bond": "N10-C1", "length_angstrom": 1.455}
{"bond": "C9-C4", "length_angstrom": 1.532}

{"angle": "N2-C1-N10", "value_degrees": 108.2}
{"angle": "C1-N2-C3", "value_degrees": 110.3}
{"angle": "N2-C3-C4", "value_degrees": 109.5}
{"angle": "C3-C4-C5", "value_degrees": 110.8}
{"angle": "C3-C4-C9", "value_degrees": 108.4}
{"angle": "C5-C4-C9", "value_degrees": 112.2}
{"angle": "C4-C5-O6", "value_degrees": 112.5}
{"angle": "C5-O6-C7", "value_degrees": 111.4}
{"angle": "O6-C7-S8", "value_degrees": 112.7}
{"angle": "C7-S8-C9", "value_degrees": 96.3}
{"angle": "S8-C9-N10", "value_degrees": 111.1}
{"angle": "S8-C9-C4", "value_degrees": 111.7}
{"angle": "N10-C9-C4", "value_degrees": 109.0}
{"angle": "C9-N10-C1", "value_degrees": 110.9}

C=C(C)c1cccnc1C(=C)C:

{"bond": "C1=C2", "length_angstrom": 1.336}
{"bond": "C2-C3", "length_angstrom": 1.502}
{"bond": "C2-C4", "length_angstrom": 1.487}
{"bond": "C4:C5", "length_angstrom": 1.395}
{"bond": "C5:C6", "length_angstrom": 1.386}
{"bond": "C6:C7", "length_angstrom": 1.387}
{"bond": "C7:N8", "length_angstrom": 1.332}
{"bond": "N8:C9", "length_angstrom": 1.341}
{"bond": "C9-C10", "length_angstrom": 1.487}
{"bond": "C10=C11", "length_angstrom": 1.336}
{"bond": "C10-C12", "length_angstrom": 1.499}
{"bond": "C9:C4", "length_angstrom": 1.408}

{"angle": "C1-C2-C3", "value_degrees": 122.2}
{"angle": "C1-C2-C4", "value_degrees": 120.5}
{"angle": "C3-C2-C4", "value_degrees": 117.0}
{"angle": "C2-C4-C5", "value_degrees": 118.8}
{"angle": "C2-C4-C9", "value_degrees": 123.8}
{"angle": "C5-C4-C9", "value_degrees": 117.3}
{"angle": "C4-C5-C6", "value_degrees": 120.2}
{"angle": "C5-C6-C7", "value_degrees": 118.0}
{"angle": "C6-C7-N8", "value_degrees": 123.2}
{"angle": "C7-N8-C9", "value_degrees": 118.8}
{"angle": "N8-C9-C10", "value_degrees": 114.4}
{"angle": "N8-C9-C4", "value_degrees": 122.5}
{"angle": "C10-C9-C4", "value_degrees": 123.2}
{"angle": "C9-C10-C11", "value_degrees": 120.8}

O=Cc1c(C(F)(F)F)ccc(C(F)(F)F)c1/C=N\O:

{"bond": "O1=C2", "length_angstrom": 1.205}
{"bond": "C2-C3", "length_angstrom": 1.501}
{"bond": "C3:C4", "length_angstrom": 1.398}
{"bond": "C4-C5", "length_angstrom": 1.507}
{"bond": "C5-F6", "length_angstrom": 1.340}
{"bond": "C5-F7", "length_angstrom": 1.332}
{"bond": "C5-F8", "length_angstrom": 1.338}
{"bond": "C4:C9", "length_angstrom": 1.386}
{"bond": "C9:C10", "length_angstrom": 1.387}
{"bond": "C10:C11", "length_angstrom": 1.388}
{"bond": "C11-C12", "length_angstrom": 1.508}
{"bond": "C12-F13", "length_angstrom": 1.335}
{"bond": "C12-F14", "length_angstrom": 1.334}
{"bond": "C12-F15", "length_angstrom": 1.340}
{"bond": "C11:C16", "length_angstrom": 1.400}
{"bond": "C16-C17", "length_angstrom": 1.485}
{"bond": "C17=N18", "length_angstrom": 1.276}
{"bond": "N18-O19", "length_angstrom": 1.399}
{"bond": "C16:C3", "length_angstrom": 1.399}

{"angle": "O1-C2-C3", "value_degrees": 121.6}
{"angle": "C2-C3-C4", "value_degrees": 121.0}
{"angle": "C2-C3-C16", "value_degrees": 119.2}
{"angle": "C4-C3-C16", "value_degrees": 119.8}
{"angle": "C3-C4-C5", "value_degrees": 119.9}
{"angle": "C3-C4-C9", "value_degrees": 120.8}
{"angle": "C5-C4-C9", "value_degrees": 119.2}
{"angle": "C4-C5-F6", "value_degrees": 111.4}
{"angle": "C4-C5-F7", "value_degrees": 112.1}
{"angle": "C4-C5-F8", "value_degrees": 111.6}
{"angle": "F6-C5-F7", "value_degrees": 107.2}
{"angle": "F6-C5-F8", "value_degrees": 107.0}
{"angle": "F7-C5-F8", "value_degrees": 107.4}
{"angle": "C4-C9-C10", "value_degrees": 119.6}

C=C[C@H](OC/C=C\OC)[Si](C)(C)C:

{"bond": "C1=C2", "length_angstrom": 1.333}
{"bond": "C2-C3", "length_angstrom": 1.496}
{"bond": "C3-O4", "length_angstrom": 1.426}
{"bond": "O4-C5", "length_angstrom": 1.429}
{"bond": "C5-C6", "length_angstrom": 1.495}
{"bond": "C6=C7", "length_angstrom": 1.334}
{"bond": "C7-O8", "length_angstrom": 1.359}
{"bond": "O8-C9", "length_angstrom": 1.417}
{"bond": "C3-Si10", "length_angstrom": 1.901}
{"bond": "Si10-C11", "length_angstrom": 1.870}
{"bond": "Si10-C12", "length_angstrom": 1.866}
{"bond": "Si10-C13", "length_angstrom": 1.862}

{"angle": "C1-C2-C3", "value_degrees": 125.0}
{"angle": "C2-C3-O4", "value_degrees": 112.8}
{"angle": "C2-C3-Si10", "value_degrees": 112.6}
{"angle": "O4-C3-Si10", "value_degrees": 105.3}
{"angle": "C3-O4-C5", "value_degrees": 112.6}
{"angle": "O4-C5-C6", "value_degrees": 111.5}
{"angle": "C5-C6-C7", "value_degrees": 124.3}
{"angle": "C6-C7-O8", "value_degrees": 122.4}
{"angle": "C7-O8-C9", "value_degrees": 114.0}
{"angle": "C3-Si10-C11", "value_degrees": 108.9}
{"angle": "C3-Si10-C12", "value_degrees": 107.6}
{"angle": "C3-Si10-C13", "value_degrees": 108.2}
{"angle": "C11-Si10-C12", "value_degrees": 110.4}
{"angle": "C11-Si10-C13", "value_degrees": 110.7}